## Deprotonation enthalpies of CCC1CCCC(S(C)(=O)=O)C1 (computed, gas phase, 298.15 K, ±0.02 eV)

ion formed                   atom  deprotonation enthalpy (eV)
[CH2-]S(=O)(=O)C1CCCC(CC)C1  C     15.882
CCC1CCC[C-](S(C)(=O)=O)C1    C     16.005